Geometry, calculated (gas phase, Å, at the energy minimum):

**C#C/C=C/[C@@]1(C#C)C[C@@H](C(F)(F)F)[C@H]1CS[C@@H]1CC[C@@H](O)COC1, C18H21F3O2S**

Rotational constants (GHz): 0.327, 0.132, 0.115

45
C#C/C=C/[C@@]1(C#C)C[C@@H](C(F)(F)F)[C@H]1CS[C@@H]1CC[C@@H](O)COC1 C18H21F3O2S
C 1.680 -1.318 -1.773
H -0.826 0.456 -2.541
H 3.451 -2.799 1.227
C 2.523 0.754 -3.159
C -2.950 3.571 -0.780
C -1.107 2.235 0.396
H 1.062 -2.036 -2.298
H -3.121 3.580 -2.905
C 0.731 -3.630 -0.424
H -0.293 -2.820 1.741
H 2.551 -0.758 0.046
H -2.426 0.502 -1.795
S -1.300 -0.552 0.305
H -1.316 4.482 -1.273
C -1.457 1.011 -1.849
O -1.644 2.302 -2.398
H -2.748 3.266 1.309
H 2.850 1.592 -3.723
H 0.745 0.030 1.386
C -2.566 2.684 0.405
C -0.792 1.016 -0.467
H -0.292 -5.279 -1.596
H -0.477 3.064 0.069
F 1.666 -0.754 4.134
C 0.527 -2.116 1.602
C 1.388 -2.601 0.368
C -0.030 -0.707 1.594
F 2.918 -0.486 2.400
C 1.682 -2.508 2.566
H -3.967 3.937 -0.624
C -2.919 2.857 -2.116
O -2.133 4.733 -0.835
C 2.161 -0.201 -2.515
H 2.441 -4.243 1.431
H -3.229 1.815 0.448
H 0.290 0.953 -0.602
F 3.484 -1.894 3.924
C 1.931 -1.482 -0.468
H -3.684 2.076 -2.148
H -0.792 2.012 1.417
C 0.189 -4.511 -1.044
H -0.459 -0.472 2.567
C 2.435 -1.406 3.252
C 2.438 -3.158 1.388
H 1.383 -3.194 3.356

**C#C/C=C/[C@@]1(C#C)C[C@H](C(F)(F)F)[C@H]1CS[C@H]1CC[C@H](O)COC1, C18H21F3O2S**

Rotational constants (GHz): 0.268, 0.140, 0.115

45
C#C/C=C/[C@@]1(C#C)C[C@H](C(F)(F)F)[C@H]1CS[C@H]1CC[C@H](O)COC1 C18H21F3O2S
C -3.252 0.295 -0.391
C -2.009 2.079 -0.411
H 2.567 0.447 1.924
H 1.841 0.709 -0.564
H -2.553 1.146 1.476
F -4.980 0.410 1.210
C 1.796 -0.143 1.420
H -3.606 1.838 -2.001
F -4.072 -1.512 0.859
O 3.449 -4.327 0.219
C 1.031 2.437 -2.713
H 3.272 -0.237 -0.150
C -2.127 0.817 0.526
C 1.714 -1.517 2.084
H -1.758 5.326 1.388
C -1.822 4.405 0.864
S 0.301 0.841 1.733
H 0.758 -1.980 1.834
H 1.559 -3.751 0.551
C 1.873 2.235 -3.556
O 1.622 -1.297 -0.758
H 2.124 -3.029 -1.667
C -1.888 3.354 0.276
C -0.983 1.881 -1.484
C -3.439 1.722 -0.934
C -4.426 -0.362 0.266
H -2.872 -0.393 -1.145
C 2.527 -3.264 0.422
H 2.601 2.054 -4.306
H -0.471 -0.353 -0.200
H 3.501 -2.084 -1.084
H 1.708 -1.364 3.162
C 2.836 -2.482 1.691
C -0.922 -0.066 0.749
F -5.388 -0.650 -0.620
C 2.481 -2.416 -0.842
C 2.182 -0.196 -0.063
H 0.204 3.561 -1.074
H 4.330 -3.950 0.160
H -1.108 1.005 -2.112
H 2.978 -3.217 2.485
H -1.232 -0.974 1.268
H -4.196 2.265 -0.374
H 3.787 -1.949 1.581
C 0.064 2.687 -1.698

**C#C/C=C/[C@@]12CC[C@@H](NC)S[C@@H]1[C@@H](C=C)CC2, C15H21NS**

Rotational constants (GHz): 0.513, 0.319, 0.236

38
C#C/C=C/[C@@]12CC[C@@H](NC)S[C@@H]1[C@@H](C=C)CC2 C15H21NS
C 3.317 1.077 -0.513
H 5.488 2.439 -3.175
C -1.814 0.962 -0.554
C 0.204 1.410 0.916
H -3.579 -0.181 -2.373
S -0.981 -0.457 -1.394
C 1.819 -0.397 1.559
N -2.776 1.575 -1.428
H -2.305 1.938 -2.248
C -0.300 -1.600 1.107
H -2.653 -3.034 1.118
C 0.774 -1.332 2.194
C -1.767 -3.618 0.905
C -0.563 -3.051 0.872
C 4.863 2.047 -2.411
C 4.142 1.601 -1.551
H -1.335 2.807 0.366
C 2.014 0.809 -0.682
C 1.103 0.277 0.382
H -0.267 2.379 -0.965
H -0.351 1.043 1.784
H -4.410 0.391 -0.922
H 0.313 -0.878 3.070
H 1.566 0.995 -1.652
H 0.923 -1.585 -0.672
H 1.233 -2.262 2.526
H 0.855 2.208 1.278
H -2.356 0.565 0.308
H -1.240 -1.125 1.392
C -3.884 0.713 -1.819
H -4.579 1.285 -2.430
H 0.309 -3.660 0.650
H 2.657 -0.982 1.175
C 0.253 -0.895 -0.150
H 3.797 0.904 0.442
H 2.220 0.327 2.269
C -0.789 1.979 -0.091
H -1.899 -4.674 0.717

**C#C/C=C/[C@@]12CC[C@H](NC)S[C@H]1[C@H](C=C)CC2, C15H21NS**

Rotational constants (GHz): 0.511, 0.340, 0.259

38
C#C/C=C/[C@@]12CC[C@H](NC)S[C@H]1[C@H](C=C)CC2 C15H21NS
C 0.090 1.982 -0.410
C 1.992 1.118 1.090
H 2.441 1.271 2.073
C -0.676 0.657 -0.412
C 0.307 -0.519 -0.288
H -2.261 0.818 -1.939
H 4.919 0.534 -0.445
C -1.674 0.629 0.722
C 0.226 -2.965 -0.943
H 0.784 -4.967 -0.585
H 4.637 0.618 1.292
C 0.916 2.178 0.863
C -1.326 0.294 -1.753
C -2.934 1.079 0.646
C -1.498 -1.240 -1.701
C -3.824 1.070 1.760
H -1.319 0.246 1.672
H 2.673 1.100 -0.821
C 4.181 0.363 0.336
H 0.740 2.011 -1.291
H 0.857 -2.876 -1.824
H -2.527 -1.519 -1.481
H 1.420 3.144 0.821
N 3.040 1.236 0.111
C -0.557 -1.751 -0.573
H -0.638 0.572 -2.555
H -0.421 -4.231 0.608
H -5.270 1.073 3.510
H -0.612 2.811 -0.511
H 0.250 2.187 1.727
S 1.236 -0.572 1.252
C -4.598 1.075 2.688
H 3.917 -0.699 0.357
H 1.028 -0.421 -1.110
H -3.331 1.480 -0.279
C 0.195 -4.116 -0.274
H -1.147 -1.971 0.321
H -1.236 -1.697 -2.654